## Computed geometry of C[C@](CNN)(OCCC(=O)O)[C@H]1CNC[C@H]2CCCS[C@@H]21, C14H27N3O3S (gas phase, Å, at the energy minimum)

48
C14H27N3O3S
H 0.8208 3.0164 -1.2179
C -1.8809 -0.1747 1.7967
H -1.7422 -2.0646 2.8051
H 2.3667 -0.1758 1.4689
N -1.8958 -2.4758 0.7865
C -2.0340 2.0428 3.0560
H 1.4114 -3.0239 -3.9331
H 0.0222 1.9099 3.6823
C -2.2846 0.5439 3.0805
O 1.6799 0.5787 -0.7750
C 0.8578 3.1007 -3.3360
N 0.7583 -3.1440 -3.1650
C -2.2518 -1.6532 1.9267
C -0.0822 -0.8464 0.1775
S 0.0966 1.7153 1.2966
C -0.4951 -2.3097 0.4339
H -0.3017 -2.9083 -0.4510
O 1.0629 4.4310 -3.4031
O 0.3443 2.4805 -4.2329
C 1.3398 2.5239 -2.0401
H -1.7323 0.1028 3.9182
H 0.5709 -1.1379 -3.0879
H 0.7235 4.7134 -4.2616
H -3.3425 0.3465 3.2691
H -2.3720 2.4891 3.9942
H -0.1354 -3.3999 -3.5605
H 0.1916 -0.4579 2.2848
H -2.6049 2.5037 2.2473
C 1.3692 -0.7550 -0.3429
H 2.6059 -1.4981 -1.9176
C 1.6425 -1.7713 -1.4655
H -3.3237 -1.7450 2.1098
C 2.3886 -1.0010 0.7601
H 2.1875 -1.9345 1.2835
H 1.7722 -2.7556 -1.0190
H 0.0996 -2.7189 1.2562
H 2.3991 2.7552 -1.9249
C -0.5592 2.3366 2.8613
H -2.4669 -2.2179 -0.0095
C 1.1162 1.0292 -1.9845
C -0.3894 -0.0385 1.4543
H -2.4461 0.2547 0.9605
N 0.5724 -1.9195 -2.4461
H -0.3616 3.4080 2.8395
H -0.7386 -0.4770 -0.6162
H 3.3877 -1.0523 0.3288
H 1.6069 0.5609 -2.8443
H 0.0463 0.8137 -2.0435

Rotational constants (GHz): 0.312, 0.218, 0.154